Computed forces (±0.009 eV/Å), one bond to hydrogen stretched or pressed. Atoms in the order of the SMILES, hydrogens last

molecule	bond	relaxed length (Å)	length (Å)	force on H, away from its neighbour (eV/Å)	energy above the relaxed shape (eV)
O=C(Nc1ccncc1)N[C@H]1CO1	C5–H15	1.082	0.996	3.876	0.154
N#CC[C@H]1CC(=O)NC1=O	C3–H12	1.090	1.198	-2.666	0.161
Cc1ccc(/C=C/C=C/C(F)(F)F)cc1	C1–H16	1.089	1.002	3.673	0.145
C=C[C@H](CC)OC/C=C/Cl	C3–H14	1.099	1.012	3.499	0.141
CC#C/C=C/CS	C6–H14	1.088	1.196	-2.631	0.159
CC/C(=N/O)C(F)F	C2–H13	1.090	1.004	3.654	0.146
CN(C)C/C(=N/O)P(C)C	C4–H18	1.092	1.004	3.702	0.149